## Bonds broken and formed, calculated (gas phase, 298.15 K, bond dissociation enthalpies in kJ/mol, from a machine-learned potential, ±2 kJ/mol)

C#CC=CC=CN + bromine (BrBr) → C#CC=CC=CBr + NBr: ΔH 72.1 kJ/mol
  broken: C-N in C#CC=CC=CN 437.3, Br-Br in bromine (BrBr) 192.5
  formed: C-Br in C#CC=CC=CBr 339.9, N-Br in NBr 217.8

C=C(C)C=CC=CN + hydrogen chloride (Cl) → NC=CCl + isoprene (C=CC(=C)C): ΔH 52.7 kJ/mol
  broken: C-C in C=C(C)C=CC=CN 498.3, Cl-H in hydrogen chloride (Cl) 431.1
  formed: C-Cl in NC=CCl 411.2, C-H in isoprene (C=CC(=C)C) 465.5